## Conformers, calculated (gas phase, atoms numbered as in the SMILES, hydrogens last, ±0.1 kcal/mol)

### O=CCSSCOC(F)(F)F

conformer: shape, relative energy (kcal/mol)
1: O1-C2-C3-S4 125°; C2-C3-S4-S5 -61°; C3-S4-S5-C6 -84°; S4-S5-C6-O7 73°; S5-C6-O7-C8 95°, 0.00
2: O1-C2-C3-S4 -126°; C2-C3-S4-S5 63°; C3-S4-S5-C6 87°; S4-S5-C6-O7 -72°; S5-C6-O7-C8 -179°, 0.22
3: O1-C2-C3-S4 -110°; C2-C3-S4-S5 73°; C3-S4-S5-C6 -91°; S4-S5-C6-O7 -68°; S5-C6-O7-C8 159°, 0.46
4: O1-C2-C3-S4 127°; C2-C3-S4-S5 76°; C3-S4-S5-C6 88°; S4-S5-C6-O7 -73°; S5-C6-O7-C8 179°, 0.57
5: O1-C2-C3-S4 126°; C2-C3-S4-S5 76°; C3-S4-S5-C6 86°; S4-S5-C6-O7 -74°; S5-C6-O7-C8 -95°, 0.63

### CC(=O)[C@@H]1CC[C@@H](CF)C1

1: C1-C2-C4-C5 -75°; C6-C7-C8-F9 59°, 0.00
2: C1-C2-C4-C5 -160°; C6-C7-C8-F9 178°, 0.22
3: C1-C2-C4-C5 -158°; C6-C7-C8-F9 60°, 0.34
4: C1-C2-C4-C5 -75°; C6-C7-C8-F9 178°, 0.64
5: C1-C2-C4-C5 56°; C6-C7-C8-F9 -63°, 1.66

### NC(F)(F)N(C(=O)CS(=O)(=O)c1ncn[nH]1)[C@@]1(O)CCCN1

1: H23-N1-C2-F3 65°; N1-C2-N5-C6 -121°; C2-N5-C6-O7 -162°; N5-C6-C8-S9 70°; C6-C8-S9-O10 173°; hydrogen bond N1-H···N22 2.17 Å; hydrogen bond N1-H···O11 2.17 Å; hydrogen bond O18-H···O7 1.95 Å, 0.00
2: H23-N1-C2-F3 154°; N1-C2-N5-C6 85°; C2-N5-C6-O7 155°; N5-C6-C8-S9 -104°; C6-C8-S9-O10 -73°; hydrogen bond N1-H···N13 2.29 Å; hydrogen bond O18-H···O7 1.82 Å, 0.57
3: H23-N1-C2-F3 -64°; N1-C2-N5-C6 43°; C2-N5-C6-O7 -145°; N5-C6-C8-S9 121°; C6-C8-S9-O10 -176°; hydrogen bond O18-H···O7 1.76 Å, 2.15
4: H23-N1-C2-F3 179°; N1-C2-N5-C6 124°; C2-N5-C6-O7 153°; N5-C6-C8-S9 -65°; C6-C8-S9-O10 -57°; hydrogen bond N1-H···O11 2.15 Å; hydrogen bond N1-H···N22 2.18 Å; hydrogen bond O18-H···O7 1.88 Å, 2.80
5: H23-N1-C2-F3 -179°; N1-C2-N5-C6 120°; C2-N5-C6-O7 158°; N5-C6-C8-S9 -145°; C6-C8-S9-O10 158°; hydrogen bond N1-H···N22 2.20 Å; hydrogen bond O18-H···O7 1.86 Å, 3.61

### CC(=O)NCO/C=C\Oc1ccccc1

1: C1-C2-N4-C5 -176°; C2-N4-C5-O6 86°; N4-C5-O6-C7 67°; C5-O6-C7-C8 4°; C7-C8-O9-C10 -128°, 0.00
2: C1-C2-N4-C5 -176°; C2-N4-C5-O6 90°; N4-C5-O6-C7 76°; C5-O6-C7-C8 -7°; C7-C8-O9-C10 128°, 0.29
3: C1-C2-N4-C5 172°; C2-N4-C5-O6 -96°; N4-C5-O6-C7 70°; C5-O6-C7-C8 -164°; C7-C8-O9-C10 143°, 0.98
4: C1-C2-N4-C5 14°; C2-N4-C5-O6 69°; N4-C5-O6-C7 61°; C5-O6-C7-C8 15°; C7-C8-O9-C10 -137°, 1.29
5: C1-C2-N4-C5 -12°; C2-N4-C5-O6 -73°; N4-C5-O6-C7 -70°; C5-O6-C7-C8 -2°; C7-C8-O9-C10 -136°, 1.45

### CC(C)Oc1cnc(N)c2nc(N)ncc12

1: C1-C2-O4-C5 -77°; C2-O4-C5-C6 -3°; N7-C8-N9-H25 -21°; N11-C12-N13-H27 18°, 0.00
2: C1-C2-O4-C5 161°; C2-O4-C5-C6 -2°; N7-C8-N9-H25 21°; N11-C12-N13-H27 16°, 0.09
3: C1-C2-O4-C5 -162°; C2-O4-C5-C6 -100°; N7-C8-N9-H25 19°; N11-C12-N13-H27 -18°, 1.43

### NCc1ccc(Cl)s1

1: H9-N1-C2-C3 -53°; N1-C2-C3-C4 104°, 0.00
2: H9-N1-C2-C3 67°; N1-C2-C3-C4 24°, 0.57